**Binding of pairs of molecules (calculated, isolated molecules, best geometry found, against the relaxed molecules far apart, ±0.1 kcal/mol)**

pair,binding energy (kcal/mol)
C[C@@H]1CC(=O)N1 with O,9.6